Acidities of O=C(O)C1=NNCC1, calculated (isolated molecules, 298.15 K, from a machine-learned potential, ±1.9 kJ/mol)

| ion formed | atom | deprotonation enthalpy (kJ/mol) |
| --- | --- | --- |
| O=C([O-])C1=NNCC1 | O | 1434.1 |
| O=C(O)C1=N[N-]CC1 | N | 1446.8 |